## Bond lengths and angles of O=C(c1ccccn1)[C@H]1CCC[C@@H]2CCCC[C@H]2CC1, computed (isolated molecules, atoms numbered as in the SMILES, hydrogens last)

bond	length (Å)
O1=C2	1.214
C2-C3	1.509
C3:C4	1.393
C4:C5	1.386
C5:C6	1.389
C6:C7	1.390
C7:N8	1.334
C2-C9	1.511
C9-C10	1.525
C10-C11	1.528
C11-C12	1.539
C12-C13	1.536
C13-C14	1.533
C14-C15	1.522
C15-C16	1.521
C16-C17	1.521
C17-C18	1.533
C18-C19	1.529
C19-C20	1.531
N8:C3	1.338
C20-C9	1.548
C18-C13	1.534

angle	value (degrees)
O1-C2-C3	119.2
O1-C2-C9	123.4
C3-C2-C9	117.4
C2-C3-C4	119.0
C2-C3-N8	117.6
C4-C3-N8	123.4
C3-C4-C5	118.5
C4-C5-C6	118.6
C5-C6-C7	118.6
C6-C7-N8	123.5
C7-N8-C3	117.4
C2-C9-C10	110.0
C2-C9-C20	107.6
C10-C9-C20	113.8